Electron affinities of radicals, computed (gas phase, 298.15 K, from a machine-learned potential, ±0.5 kcal/mol):

{"radical": "C=CC[N]C(=O)c1cccc(C)c1", "anion": "C=CC[N-]C(=O)c1cccc(C)c1", "electron_affinity_kcal_per_mol": 68.9}
{"radical": "CCC[N]C(=O)C(N)C#N", "anion": "CCC[N-]C(=O)C(N)C#N", "electron_affinity_kcal_per_mol": 77.9}
{"radical": "CCCNC(=O)[C](N)C#N", "anion": "CCCNC(=O)[C-](N)C#N", "electron_affinity_kcal_per_mol": 40.7}
{"radical": "CCCNC(=O)C([NH])C#N", "anion": "CCCNC(=O)C([NH-])C#N", "electron_affinity_kcal_per_mol": 54.0}
{"radical": "[NH]C(=O)c1ncn[nH]1", "anion": "[NH-]C(=O)c1ncn[nH]1", "electron_affinity_kcal_per_mol": 81.1}
{"radical": "[CH2]S(=O)(=O)OC=CCCC", "anion": "[CH2-]S(=O)(=O)OC=CCCC", "electron_affinity_kcal_per_mol": 61.2}
{"radical": "[O]C(=O)CC=CC1CC1", "anion": "O=C([O-])CC=CC1CC1", "electron_affinity_kcal_per_mol": 79.8}
{"radical": "O=C(O)[CH]C=CC1CC1", "anion": "O=C(O)[CH-]C=CC1CC1", "electron_affinity_kcal_per_mol": 39.4}